Enthalpies of isomers (calculated, gas phase, 298.15 K)

C14H16O2 (±0.7 kcal/mol):

isomer,relative enthalpy (kcal/mol)
COc1ccc(C(=C=O)CC2CCC2)cc1,46.5
COC(=O)c1cccc(/C=C/CC2CC2)c1,23.5
O=C(Cc1ccccc1)C(=O)CC1CCC1,21.9
O=C(/C=C/c1ccccc1)OCC1CCC1,20.9
O=C(CC(=O)C1CCC1)Cc1ccccc1,19.3
O=C(O)C/C(=C\Cc1ccccc1)C1CC1,16.5
O=C(/C=C(\O)C1CC1)CCc1ccccc1,15.6
O=C(O)Cc1cccc(/C=C/C2CCC2)c1,12.7
O=C[C@H]1CC[C@H](C=O)[C@@H](c2ccccc2)C1,5.2
C=CC[C@H]1COC(=O)[C@@H]1Cc1ccccc1,3.9
C=C(C)[C@H]1C(=O)OC[C@@H]1Cc1ccccc1,1.9
COC(=O)[C@H]1CCC=C[C@@H]1c1ccccc1,0.0

C10H14O2S (±0.2 kcal/mol):

isomer,relative enthalpy (kcal/mol)
O[C@H](CS)[C@H](O)Cc1ccccc1,0.4
O[C@@H](CS)[C@H](O)Cc1ccccc1,0.0

C5H5N3O2S2 (±0.5 kcal/mol):

isomer,relative enthalpy (kcal/mol)
O=[N+]([O-])NC(=S)Nc1cccs1,39.3
O=C(S)c1cc(S/C=N\O)[nH]n1,8.1
CC(=O)/C=C(\S)Oc1nnsn1,0.0

C18H27NO (±0.3 kcal/mol):

isomer,relative enthalpy (kcal/mol)
C#C[C@]1(CN[C@@H]2CC[C@H]3CCC[C@@H]32)CCC[C@@H]1C(C)=O,8.8
C#C[C@]1(CN[C@H]2CC[C@@H]3CCC[C@H]32)CCC[C@@H]1C(C)=O,8.4
C#C[C@]1(CN[C@H]2CC[C@H]3CCC[C@@H]32)CCC[C@@H]1C(C)=O,8.1
C#C[C@]1(CN[C@@H]2CC[C@H]3CCC[C@H]32)CCC[C@@H]1C(C)=O,0.0

C19H35N3S2 (±0.3 kcal/mol):

isomer,relative enthalpy (kcal/mol)
C1CCN(CC[C@]23CCC[C@H]2[C@H](NCN2CCCC2)SCS3)CC1,5.5
C1CCN(CC[C@]23CCC[C@@H]2[C@H](NCN2CCCC2)SCS3)CC1,0.0

C8H13P (±0.4 kcal/mol):

isomer,relative enthalpy (kcal/mol)
CC#C[C@H]1C[C@@H]1P(C)C,35.3
C#CCC/C=C/P(C)C,34.2
C=C(C)C=C=CP(C)C,24.5
C=C/C=C/C(=C)P(C)C,15.3
C=C/C=C/C=C/P(C)C,13.5
CP(C)C1C=CCC=C1,0.0

C7H11F2NO (±0.2 kcal/mol):

isomer,relative enthalpy (kcal/mol)
C=C(CN)CO/C=C\C(F)F,1.4
C=C(CN)CO/C=C/C(F)F,0.0

C10H14O2 (±0.2 kcal/mol):

isomer,relative enthalpy (kcal/mol)
C=C/C=C(/C(=C)C)C(=O)CCO,0.8
C=C/C=C(\C(=C)C)C(=O)CCO,0.0